Calculated bond dissociation enthalpies of CC#CC=CN=[N+]=[N-] (gas phase, 298.15 K, from a machine-learned potential, ±0.5 kcal/mol)

| bond | radicals formed | bond dissociation enthalpy (kcal/mol) |
| --- | --- | --- |
| C-C | methyl radical, [CH3] + [C]#CC=CN=[N+]=[N-] | 120.2 |
| C-C | [C]#CC + [CH]=CN=[N+]=[N-] | 139.7 |
| C-N | [CH]=CC#CC + [N]=[N+]=[N-] | 88.5 |
| C-H | [CH2]C#CC=CN=[N+]=[N-] + hydrogen atom, [H] | 86.6 |
| C-H | CC#C[C]=CN=[N+]=[N-] + hydrogen atom, [H] | 103.3 |
| C-H | CC#CC=[C]N=[N+]=[N-] + hydrogen atom, [H] | 109.9 |